**Electron affinities of radicals (calculated, isolated molecules, 298.15 K, machine-learned potential, ±0.5 kcal/mol)**

radical: anion; electron affinity (kcal/mol)
[CH2]C(=O)OC1CN1CF: [CH2-]C(=O)OC1CN1CF; 45.9
N#CN1CC(c2ccccc2)[CH]C1=O: N#CN1CC(c2ccccc2)[CH-]C1=O; 58.5